# Bonds broken and formed, computed (gas phase, 298.15 K, bond dissociation enthalpies in kJ/mol, ±2 kJ/mol)

CC(C)(C)CC(=O)OC[N+](=O)[O-] + ammonia (N) -> CC(C)(C)N + CC(=O)OC[N+](=O)[O-]; broken C-C in CC(C)(C)CC(=O)OC[N+](=O)[O-] 350.4, N-H in ammonia (N) 448.6; formed C-N in CC(C)(C)N 359.0, C-H in CC(=O)OC[N+](=O)[O-] 413.5; ΔH 799.0 - 772.5 = 26.5 kJ/mol

CC(C)(C)COC(=O)CC(=O)O + water (O) -> CC(C)(C)COC(=O)CO + formic acid (O=CO); broken C-C in CC(C)(C)COC(=O)CC(=O)O 364.9, O-H in water (O) 496.4; formed C-O in CC(C)(C)COC(=O)CO 381.2, C-H in formic acid (O=CO) 411.6; ΔH 861.3 - 792.8 = 68.5 kJ/mol

CC(C)(C)COC(=O)CC(F)F + hydrogen sulfide (S) -> O=C(CC(F)F)OCS + isobutane (CC(C)C); broken C-C in CC(C)(C)COC(=O)CC(F)F 369.2, S-H in hydrogen sulfide (S) 380.5; formed C-S in O=C(CC(F)F)OCS 312.1, C-H in isobutane (CC(C)C) 404.9; ΔH 749.7 - 717.0 = 32.7 kJ/mol